Isomers of C7H7F3O4, calculated (isolated molecules, 298.15 K, ±0.2 kcal/mol)

isomer: enthalpy above the lowest of these (kcal/mol)
COC(=O)[C@@H](C=O)/C=C\OC(F)(F)F: 0.0
COC(=O)[C@@H](C=O)/C=C/OC(F)(F)F: 1.4